Enthalpies of isomers, calculated (gas phase, 298.15 K)

**C4H7NO4Si (±0.8 kJ/mol)**

isomer	enthalpy above the lowest of these (kJ/mol)
O=C(/C=C(\O)[SiH3])C[N+](=O)[O-]	0.0
O=C(/C=C(/O)[SiH3])C[N+](=O)[O-]	17.0

**C13H14F2O (±1.1 kJ/mol)**

isomer	enthalpy above the lowest of these (kJ/mol)
C=C[C@H](OC/C=C/C(F)F)c1ccccc1	0.0
C=C[C@H](OC/C=C\C(F)F)c1ccccc1	9.0

**C11H17NOS (±3 kJ/mol)**

isomer	enthalpy above the lowest of these (kJ/mol)
CC(C)(C)CC(=O)NCc1cccs1	0.0
CC(C)CN(C)C(=O)Cc1cccs1	35.5

**C14H12N6O (±4 kJ/mol)**

isomer	enthalpy above the lowest of these (kJ/mol)
CN(c1cccc(C(N)=O)c1)c1nnc2cccnc2n1	0.0
Cc1cnnc(NCC(=O)c2ccc3cncnc3n2)c1	53.1
O[C@H](c1cnccn1)n1cnc(/N=C/c2ccccn2)c1	53.4
C(=N\c1ccncc1)/OCCc1cncc2ncnnc12	140.0
c1cc(/N=N/c2nc3c(o2)NCCC3)c2nccnc2c1	145.2
c1cc2c(O[C@H]3CCc4nncnc4C3)ccnc2nn1	175.0

**C13H13ClO2 (±3 kJ/mol)**

isomer	enthalpy above the lowest of these (kJ/mol)
C=C(C)C(=O)CCC(=O)c1ccc(Cl)cc1	0.0
C=CCC(=O)CCC(=O)c1ccc(Cl)cc1	16.6
O=C(CCC(=O)C1CC1)c1ccc(Cl)cc1	29.8
OC[C@H](Cc1ccco1)c1ccc(Cl)cc1	30.4
Cl[C@H](CCc1ccco1)Oc1ccccc1	38.6
O=C1[C@@H]([C@H]2CO2)CC[C@H]1c1ccc(Cl)cc1	72.1
C=C/C=C(\COC)C(=O)c1ccc(Cl)cc1	120.4
C=C/C=C(/C(=O)COC)c1ccc(Cl)cc1	126.3
C#Cc1cc(CCO)c2c(c1)OC[C@H](Cl)C2	135.4

**C12H12F3NO (±1.1 kJ/mol)**

isomer	enthalpy above the lowest of these (kJ/mol)
C=C[C@H](N/C=C\c1ccccc1)OC(F)(F)F	0.0
C=C[C@H](N/C=C/c1ccccc1)OC(F)(F)F	0.9

**C8H13ClO (±0.8 kJ/mol)**

isomer	enthalpy above the lowest of these (kJ/mol)
C=C[C@H](CO)C[C@H](Cl)C=C	0.0
C=C[C@H](CO)C[C@@H](Cl)C=C	5.9

**C12H21NO (±1 kJ/mol)**

isomer	enthalpy above the lowest of these (kJ/mol)
CC(=O)N[C@H]1CCC[C@H]2CCC[C@H]2C1	0.0
CC(=O)N[C@H]1CCC[C@H]2CCC[C@@H]2C1	4.5
CC(=O)N[C@H]1CCC[C@@H]2CCC[C@H]2C1	4.6
CC(=O)N[C@H]1CCC[C@@H]2CCC[C@@H]2C1	8.7